## Enthalpies of isomers of C7H12N2O2, calculated (isolated molecules, 298.15 K, from a machine-learned potential, ±0.9 kJ/mol)

isomer: ΔH relative to the lowest isomer listed (kJ/mol)
C=CO[C@@H](/C=C/CN)C(N)=O: 0.0
C=CO[C@@H](/C=C\CN)C(N)=O: 0.4